## Snake of single atoms of Br and K, K6Br6, computed

Start (Å):
Br -0.01 -0.02 0.08
K 1.70 2.56 -0.04
Br 4.21 4.09 -0.02
K 6.47 2.28 0.04
Br 8.07 -0.49 0.01
K 9.71 -3.00 0.00
Br 12.46 -4.01 0.07
K 14.46 -1.78 -0.06
Br 16.12 0.92 0.03
K 17.96 3.42 -0.09
Br 20.80 3.78 0.04
K 22.61 1.34 0.11

Relaxed: K6Br6
Energy released: 272 kJ/mol, ±2%

## Snake of single atoms of H and O, H6O5

Start (Å):
O (0.46, 0.74, 0.07); H (1.21, 1.26, -0.05); H (1.99, 0.84, 0.06); O (2.43, -0.26, -0.02); O (3.02, -0.89, 0.06); H (3.88, -1.19, 0.05); H (4.51, -0.54, -0.08); H (5.12, 0.32, -0.06); O (5.56, 1.01, 0.02); H (6.34, 1.03, -0.10); O (6.98, 0.37, 0.12)

Relaxed: H2O2, HO2, HO and H2 (hydrogen)
Energy released: 679 kcal/mol, ±2%

Heated to 2200 K, 1.5 ps at each temperature: HO2, 3 HO and H2 (hydrogen)

## Spiral of single atoms of Be and O, Be16O13

Start (Å):
Be (-0.40, 0.97, -0.08); O (-1.48, -0.14, -0.11); O (-1.26, -1.35, -0.03); Be (0.09, -2.18, -0.02); O (1.52, -2.03, -0.05); Be (2.69, -0.92, 0.05); O (2.96, 0.61, -0.01); O (2.52, 2.08, -0.14); Be (1.40, 3.04, -0.04); Be (0.05, 3.50, -0.00); Be (-1.48, 3.40, -0.03); O (-2.74, 2.89, 0.05); Be (-3.82, 1.67, 0.00); Be (-4.33, 0.44, -0.02); Be (-4.45, -1.23, 0.07); O (-3.99, -2.59, 0.03); O (-2.86, -3.72, 0.08); O (-1.76, -4.63, -0.07); O (-0.30, -4.99, -0.10); Be (1.24, -5.19, 0.06); Be (2.87, -4.54, 0.13); Be (4.05, -3.65, -0.07); O (4.98, -2.60, 0.01); Be (5.63, -1.24, -0.07); Be (5.80, 0.26, -0.06); Be (5.74, 1.78, 0.05); O (5.13, 3.23, -0.02); Be (4.29, 4.48, 0.01); O (3.22, 5.57, -0.03)

Relaxed: Be14O12 and Be2O
Energy released: 54.5 eV, ±2%

Relaxed positions (Å):
Be (0.16, 2.67, -0.92); O (-0.99, 1.93, -1.35); O (-2.70, 0.35, -1.33); Be (-1.20, 0.43, -1.82); O (-0.26, -0.57, -2.32); Be (1.13, -0.80, -2.24); O (2.57, -0.73, -2.02); O (3.31, 1.87, -1.10); Be (2.28, 2.80, -0.54); Be (1.10, 3.79, 0.91); Be (-0.81, 4.16, 1.65); O (-2.21, 4.04, 1.73); Be (-2.82, 3.11, 0.84); Be (-2.44, 1.76, -0.70); Be (-3.71, -0.69, -1.27); O (-5.12, -1.26, -0.95); O (-4.23, -2.14, -1.51); O (2.14, -8.35, 3.53); O (3.49, -8.52, 3.54); Be (2.97, -7.25, 2.75); Be (3.22, -5.54, 1.60); Be (3.46, -3.81, 0.47); O (3.56, -2.62, -0.26); Be (3.61, -1.29, -0.82); Be (3.36, 0.49, -1.64); Be (4.34, 0.99, -0.01); O (4.70, 1.74, 1.21); Be (3.79, 2.81, 1.31); O (2.58, 3.52, 0.85)

## Wheel of single atoms of H and O, H12O14

Start (Å):
O (3.00, -0.03, -0.04); O (2.28, 1.88, 0.03); H (1.55, 2.66, 0.03); O (0.52, 2.99, 0.00); H (-0.43, 2.99, -0.07); O (-1.52, 2.74, -0.00); H (-2.26, 1.99, -0.05); O (-2.76, 0.88, -0.04); H (-3.05, 0.05, 0.04); O (-2.68, -1.03, -0.02); H (-2.35, -1.95, 0.01); O (-1.58, -2.64, 0.08); H (-0.45, -2.89, -0.02); O (0.44, -2.85, -0.04); H (1.58, -2.71, -0.01); O (2.15, -1.86, -0.05); H (2.71, -1.16, -0.07); O (-2.02, 0.09, 0.02); H (-1.05, 0.01, 0.09); O (0.10, 0.02, 0.05); H (0.95, 0.00, 0.08); O (2.08, 0.02, 0.09); H (-0.05, -1.98, 0.05); O (-0.00, -0.95, -0.04); H (-0.10, 1.08, 0.03); O (-0.01, 2.00, -0.02)

Relaxed: H2O2, 2 HO2, 2 H2O, O2 and 4 HO
Energy released: 59.9 eV, ±2%

Relaxed positions (Å):
O (4.77, 0.12, 0.14); O (1.92, 2.99, -0.10); H (1.17, 3.41, -0.57); O (-0.76, 3.21, -0.79); H (-1.33, 3.79, -0.27); O (-2.63, 4.45, 0.84); H (-3.24, 3.69, 0.77); O (-4.25, 2.15, 0.39); H (-3.68, 1.44, 0.05); O (-3.07, -1.26, -0.55); H (-2.06, -2.86, -0.43); O (-1.69, -3.76, -0.34); H (1.16, -5.07, 0.19); O (1.12, -4.21, -0.24); H (2.12, -2.91, 0.23); O (2.60, -2.10, 0.50); H (3.37, -2.03, -0.07); O (-2.56, -0.04, -0.49); H (-1.57, -0.17, -0.41); O (0.79, -0.31, 0.43); H (1.58, -0.94, 0.48); O (3.91, 0.83, 0.61); H (0.18, -4.00, -0.32); O (-0.10, -1.00, -0.26); H (0.11, 1.94, 0.32); O (-0.82, 2.02, 0.04)

Heated to 2200 K, 1.5 ps at each temperature: 2 H2O2, 2 HO2, 2 H2O, O2 and 2 HO